Calculated positions (Å), relaxed molecules. Atoms in the order of the SMILES, hydrogens last

CN(C)CC(=O)/N=C/[C@@H]1CO1

Bonds of each atom but hydrogen, with their lengths:
C1: N2 1.46, H12 1.09, H13 1.08, H14 1.10
N2: C1 1.46, C3 1.45, C4 1.43
C3: N2 1.45, H15 1.11, H16 1.09, H17 1.08
C4: N2 1.43, C5 1.52, H18 1.10, H19 1.09
C5: C4 1.52, O6 1.20, N7 1.42
O6: C5 1.20
N7: C5 1.42, C8 1.27
C8: N7 1.27, C9 1.48, H20 1.09
C9: C8 1.48, C10 1.46, O11 1.43, H21 1.08
C10: C9 1.46, O11 1.42, H22 1.08, H23 1.09
O11: C9 1.43, C10 1.42

Double bonds: C5=O6, N7=C8

atom  x (Å)  y (Å)  z (Å)
C1    0.47   2.81   -1.81
N2    1.40   1.91   -1.14
C3    1.79   2.39   0.17
C4    0.98   0.54   -1.15
C5    -0.25  0.17   -0.34
O6    -0.98  0.96   0.20
N7    -0.50  -1.23  -0.34
C8    -0.80  -1.73  0.79
C9    -1.14  -3.16  0.92
C10   -2.13  -3.56  1.92
O11   -0.74  -3.75  2.16
H12   0.95   3.78   -1.91
H13   0.25   2.43   -2.80
H14   -0.47  2.94   -1.26
H15   0.94   2.49   0.87
H16   2.52   1.71   0.61
H17   2.26   3.36   0.07
H18   1.80   -0.10  -0.79
H19   0.78   0.21   -2.17
H20   -0.82  -1.14  1.71
H21   -0.99  -3.77  0.04
H22   -2.60  -2.80  2.53
H23   -2.70  -4.47  1.74

CC/C=C\N(C)CC(C)(C)C

Bonds of each atom but hydrogen, with their lengths:
C1: C2 1.53, H12 1.09, H13 1.09, H14 1.09
C2: C1 1.53, C3 1.50, H15 1.09, H16 1.10
C3: C2 1.50, C4 1.34, H17 1.08
C4: C3 1.34, N5 1.40, H18 1.09
N5: C4 1.40, C6 1.45, C7 1.46
C6: N5 1.45, H19 1.09, H20 1.09, H21 1.09
C7: N5 1.46, C8 1.53, H22 1.09, H23 1.10
C8: C7 1.53, C9 1.52, C10 1.52, C11 1.53
C9: C8 1.52, H24 1.09, H25 1.09, H26 1.10
C10: C8 1.52, H27 1.09, H28 1.09, H29 1.10
C11: C8 1.53, H30 1.09, H31 1.09, H32 1.09

Double bond: C3=C4

atom  x (Å)  y (Å)  z (Å)
C1    2.19   -2.97  1.70
C2    0.88   -2.19  1.80
C3    0.00   -2.44  0.61
C4    -0.73  -1.51  -0.02
N5    -0.87  -0.18  0.40
C6    -1.50  0.03   1.69
C7    -1.33  0.75   -0.63
C8    -0.21  1.61   -1.23
C9    0.42   2.46   -0.14
C10   -0.82  2.50   -2.30
C11   0.86   0.71   -1.86
H12   2.74   -2.68  0.80
H13   2.83   -2.78  2.56
H14   2.01   -4.04  1.65
H15   1.08   -1.12  1.88
H16   0.37   -2.48  2.73
H17   -0.01  -3.44  0.20
H18   -1.25  -1.78  -0.94
H19   -1.32  1.05   2.03
H20   -1.08  -0.65  2.43
H21   -2.58  -0.14  1.66
H22   -2.08  1.41   -0.20
H23   -1.81  0.19   -1.44
H24   1.23   3.07   -0.54
H25   0.83   1.83   0.65
H26   -0.32  3.14   0.30
H27   -0.06  3.14   -2.75
H28   -1.59  3.15   -1.88
H29   -1.28  1.91   -3.10
H30   1.65   1.32   -2.30
H31   1.31   0.06   -1.11
H32   0.43   0.09   -2.65